Calculated conformers (gas phase, atoms numbered as in the SMILES, hydrogens last, ±0.4 kJ/mol)

**NC(=O)[C@]1([N+](=O)[O-])C[C@@H]2N[C@@H]21**

| conformer | shape | relative energy (kJ/mol) |
| --- | --- | --- |
| 1 | H12-N1-C2-O3 168°; N1-C2-C4-N5 -25°; C2-C4-N5-O6 -108°; hydrogen bond N1-H···O7 2.09 Å; hydrogen bond N10-H···O3 2.21 Å | 0.0 |
| 2 | H12-N1-C2-O3 -158°; N1-C2-C4-N5 -15°; C2-C4-N5-O6 126°; hydrogen bond N1-H···O7 2.20 Å; hydrogen bond N10-H···O3 2.11 Å | 5.8 |
| 3 | H12-N1-C2-O3 -163°; N1-C2-C4-N5 9°; C2-C4-N5-O6 -70°; hydrogen bond N1-H···O6 2.14 Å; hydrogen bond N10-H···O3 2.13 Å | 6.8 |

**C#C[C@H](N)c1noc(CC)n1**

| conformer | shape | relative energy (kJ/mol) |
| --- | --- | --- |
| 1 | C2-C3-N4-H14 54°; C2-C3-C5-N6 -108°; O7-C8-C9-C10 -82° | 0.0 |
| 2 | C2-C3-N4-H14 54°; C2-C3-C5-N6 -107°; O7-C8-C9-C10 87° | 0.1 |
| 3 | C2-C3-N4-H14 -64°; C2-C3-C5-N6 -116°; O7-C8-C9-C10 -72° | 1.9 |
| 4 | C2-C3-N4-H14 -64°; C2-C3-C5-N6 -115°; O7-C8-C9-C10 96° | 2.1 |
| 5 | C2-C3-N4-H14 -72°; C2-C3-C5-N6 102°; O7-C8-C9-C10 -92° | 4.7 |

**CC(=O)C(=O)Cc1ccco1**

| conformer | shape | relative energy (kJ/mol) |
| --- | --- | --- |
| 1 | C1-C2-C4-O5 -14°; C2-C4-C6-C7 -75°; C4-C6-C7-C8 94° | 0.0 |
| 2 | C1-C2-C4-O5 -2°; C2-C4-C6-C7 -175°; C4-C6-C7-C8 -106° | 1.3 |
| 3 | C1-C2-C4-O5 0°; C2-C4-C6-C7 178°; C4-C6-C7-C8 4° | 2.7 |
| 4 | C1-C2-C4-O5 -24°; C2-C4-C6-C7 -87°; C4-C6-C7-C8 -116° | 4.0 |

**N#CCCO[SiH2]c1ccc([N+](=O)[O-])cc1**

| conformer | shape | relative energy (kJ/mol) |
| --- | --- | --- |
| 1 | C2-C3-C4-O5 63°; C3-C4-O5-Si6 -149°; C4-O5-Si6-C7 52°; O5-Si6-C7-C8 -130°; C9-C10-N11-O12 -178° | 0.0 |
| 2 | C2-C3-C4-O5 61°; C3-C4-O5-Si6 -125°; C4-O5-Si6-C7 145°; O5-Si6-C7-C8 117°; C9-C10-N11-O12 -178° | 1.5 |
| 3 | C2-C3-C4-O5 62°; C3-C4-O5-Si6 -120°; C4-O5-Si6-C7 142°; O5-Si6-C7-C8 110°; C9-C10-N11-O12 1° | 1.5 |
| 4 | C2-C3-C4-O5 179°; C3-C4-O5-Si6 -171°; C4-O5-Si6-C7 -61°; O5-Si6-C7-C8 115°; C9-C10-N11-O12 0° | 5.9 |